## Proton affinity by substituent (calculated, isolated molecules, 298.15 K, ±1.8 kJ/mol)

substituent: molecule; product; proton affinity (kJ/mol)
nitro: O=[N+]([O-])c1cc(O)no1; O=[N+]([O-])c1cc(O)[nH+]o1; 789
cyano: N#Cc1cc(O)no1; N#Cc1cc(O)[nH+]o1; 797
methylsulfonyl: CS(=O)(=O)c1cc(O)no1; CS(=O)(=O)c1cc(O)[nH+]o1; 822
fluoro: Oc1cc(F)on1; Oc1cc(F)o[nH+]1; 828
bromo: Oc1cc(Br)on1; Oc1cc(Br)o[nH+]1; 843